Electron affinities of radicals (calculated, isolated molecules, 298.15 K, ±0.7 kcal/mol)

{"radical": "[NH]Nc1ccc2cnc(COc3ncns3)cc2c1", "anion": "[NH-]Nc1ccc2cnc(COc3ncns3)cc2c1", "electron_affinity_kcal_per_mol": 32.8}
{"radical": "N[N]c1ccc2cnc(COc3ncns3)cc2c1", "anion": "N[N-]c1ccc2cnc(COc3ncns3)cc2c1", "electron_affinity_kcal_per_mol": 48.6}
{"radical": "C=Cc1ccc2c([N]C(C)=O)c[nH]c2c1", "anion": "C=Cc1ccc2c([N-]C(C)=O)c[nH]c2c1", "electron_affinity_kcal_per_mol": 55.1}
{"radical": "[CH2]C(=O)Nc1c[nH]c2cc(C=C)ccc12", "anion": "C=Cc1ccc2c(NC([CH2-])=O)c[nH]c2c1", "electron_affinity_kcal_per_mol": 41.5}
{"radical": "C=Cc1ccc2c(c1)[N]C=C2NC(C)=O", "anion": "C=Cc1ccc2c(NC(C)=O)c[n-]c2c1", "electron_affinity_kcal_per_mol": 61.2}
{"radical": "[C]#Cc1cccc2c1NC(NS(=O)(=O)c1cc(OC)n[nH]1)CC2", "anion": "[C-]#Cc1cccc2c1NC(NS(=O)(=O)c1cc(OC)n[nH]1)CC2", "electron_affinity_kcal_per_mol": 79.6}
{"radical": "C#Cc1cccc2c1[N]C(NS(=O)(=O)c1cc(OC)n[nH]1)CC2", "anion": "C#Cc1cccc2c1[N-]C(NS(=O)(=O)c1cc(OC)n[nH]1)CC2", "electron_affinity_kcal_per_mol": 67.9}
{"radical": "C#Cc1cccc2c1NC([N]S(=O)(=O)c1cc(OC)n[nH]1)CC2", "anion": "C#Cc1cccc2c1NC([N-]S(=O)(=O)c1cc(OC)n[nH]1)CC2", "electron_affinity_kcal_per_mol": 87.1}
{"radical": "C#Cc1cccc2c1NC(NS(=O)(=O)C1=CC(OC)=N[N]1)CC2", "anion": "C#Cc1cccc2c1NC(NS(=O)(=O)c1cc(OC)n[n-]1)CC2", "electron_affinity_kcal_per_mol": 83.8}
{"radical": "O=C([CH]NS(=O)(=O)c1n[nH]nc1[N+](=O)[O-])C1CNCS1", "anion": "O=C([CH-]NS(=O)(=O)c1n[nH]nc1[N+](=O)[O-])C1CNCS1", "electron_affinity_kcal_per_mol": 69.7}
{"radical": "O=C(C[N]S(=O)(=O)c1n[nH]nc1[N+](=O)[O-])C1CNCS1", "anion": "O=C(C[N-]S(=O)(=O)c1n[nH]nc1[N+](=O)[O-])C1CNCS1", "electron_affinity_kcal_per_mol": 91.8}
{"radical": "O=C(CNS(=O)(=O)C1=N[N]N=C1[N+](=O)[O-])C1CNCS1", "anion": "O=C(CNS(=O)(=O)c1n[n-]nc1[N+](=O)[O-])C1CNCS1", "electron_affinity_kcal_per_mol": 120.7}
{"radical": "O=C(CNS(=O)(=O)c1n[nH]nc1[N+](=O)[O-])[C]1CNCS1", "anion": "O=C(CNS(=O)(=O)c1n[nH]nc1[N+](=O)[O-])[C-]1CNCS1", "electron_affinity_kcal_per_mol": 59.0}
{"radical": "C=Cc1cccc(S(=O)(=O)[N]C)c1", "anion": "C=Cc1cccc(S(=O)(=O)[N-]C)c1", "electron_affinity_kcal_per_mol": 71.4}
{"radical": "CC(C)c1cc(C([NH])=O)ccn1", "anion": "CC(C)c1cc(C([NH-])=O)ccn1", "electron_affinity_kcal_per_mol": 76.6}